Calculated enthalpies of isomers (gas phase, 298.15 K, from a machine-learned potential, ±1.3 kJ/mol)

C4H11NO2Si

{"isomer": "NC(=O)[C@@H](CO)C[SiH3]", "delta_h_relative_to_the_lowest_isomer_listed_kj_per_mol": 0}
{"isomer": "COCC[C@@H]([SiH3])N=O", "delta_h_relative_to_the_lowest_isomer_listed_kj_per_mol": 327}
{"isomer": "NC(=O)C[C@@H]([SiH3])CO", "delta_h_relative_to_the_lowest_isomer_listed_kj_per_mol": 5}

C15H31NSi

{"isomer": "C[Si](C)(C)[C@@H]1CCC[C@@H]2CCCCC[C@]21CN", "delta_h_relative_to_the_lowest_isomer_listed_kj_per_mol": 0}
{"isomer": "C[Si](C)(C)[C@@H]1CCC[C@H]2CCCCC[C@]21CN", "delta_h_relative_to_the_lowest_isomer_listed_kj_per_mol": 6}
{"isomer": "C[Si](C)(C)[C@@H]1CCC[C@@H]2CCCCC[C@@]21CN", "delta_h_relative_to_the_lowest_isomer_listed_kj_per_mol": 11}
{"isomer": "C[Si](C)(C)[C@@H]1CCC[C@H]2CCCCC[C@@]21CN", "delta_h_relative_to_the_lowest_isomer_listed_kj_per_mol": 9}